Interaction energies, calculated (gas phase, molecules kept rigid in the shapes that they have in contact, zero with the same shapes far apart, ±0.1 kcal/mol):

C[C@@H](CN)CF and acetamide, CC(N)=O, N···H

distance (Å): energy (kcal/mol)
- 1.68: -5.7
- 1.88: -9.4
- 2.08: -10.3
- 2.28: -9.8
- 2.48: -8.7
- 2.78: -7.0
- 3.08: -5.5
- 3.58: -3.6
- 4.08: -2.3
- 5.08: -1.0
- 6.08: -0.4
- 8.08: -0.1

benzene, c1ccccc1 and hydrogen peroxide, OO, C···H

- 2.04: -2.3
- 2.24: -3.9
- 2.44: -4.2
- 2.64: -4.0
- 2.84: -3.5
- 3.14: -2.8
- 3.44: -2.2
- 3.94: -1.4
- 4.44: -0.9
- 5.44: -0.4
- 6.44: -0.2
- 8.44: -0.1

C=CCCCl and trimethylamine, CN(C)C, Cl···C

- 3.38: -2.2
- 3.58: -4.0
- 3.78: -4.5
- 3.98: -4.2
- 4.18: -3.7
- 4.48: -2.9
- 4.78: -2.1
- 5.28: -1.3
- 5.78: -0.8
- 6.78: -0.3
- 7.78: -0.1
- 9.78: 0.0

CC(=O)[C@@H](F)Cl and hydrogen fluoride, F, O···H

- 1.32: -1.0
- 1.52: -7.6
- 1.72: -8.9
- 1.92: -8.2
- 2.12: -6.9
- 2.42: -5.0
- 2.72: -3.4
- 3.22: -1.8
- 3.72: -1.0
- 4.72: -0.3
- 5.72: -0.1
- 7.72: 0.0

S[C@@H]1CCCO1 and methylamine, CN, O···H

- 1.82: -1.8
- 2.02: -4.1
- 2.22: -4.6
- 2.42: -4.3
- 2.62: -3.7
- 2.92: -2.9
- 3.22: -2.1
- 3.72: -1.3
- 4.22: -0.8
- 5.22: -0.3
- 6.22: -0.2
- 8.22: -0.1

CC#CC1CC1 and trimethylamine, CN(C)C, C···N

- 3.17: -2.4
- 3.37: -3.9
- 3.57: -4.2
- 3.77: -4.0
- 3.97: -3.5
- 4.27: -2.8
- 4.57: -2.0
- 5.07: -1.2
- 5.57: -0.7
- 6.57: -0.2
- 7.57: -0.1
- 9.57: 0.0